Bond lengths and angles (calculated, isolated molecules, atoms numbered as in the SMILES, hydrogens last)

**O=C1O[C@H](S)C[C@H]1S**

{"bond": "O1=C2", "length_angstrom": 1.192}
{"bond": "C2-O3", "length_angstrom": 1.361}
{"bond": "O3-C4", "length_angstrom": 1.430}
{"bond": "C4-S5", "length_angstrom": 1.812}
{"bond": "C4-C6", "length_angstrom": 1.529}
{"bond": "C6-C7", "length_angstrom": 1.522}
{"bond": "C7-S8", "length_angstrom": 1.804}
{"bond": "C7-C2", "length_angstrom": 1.520}

{"angle": "O1-C2-O3", "value_degrees": 122.7}
{"angle": "O1-C2-C7", "value_degrees": 128.2}
{"angle": "O3-C2-C7", "value_degrees": 109.1}
{"angle": "C2-O3-C4", "value_degrees": 110.6}
{"angle": "O3-C4-S5", "value_degrees": 111.8}
{"angle": "O3-C4-C6", "value_degrees": 105.4}
{"angle": "S5-C4-C6", "value_degrees": 109.3}
{"angle": "C4-C6-C7", "value_degrees": 101.6}
{"angle": "C6-C7-S8", "value_degrees": 113.4}
{"angle": "C6-C7-C2", "value_degrees": 102.9}
{"angle": "S8-C7-C2", "value_degrees": 112.5}

**CC(=O)OC[SiH2]CF**

{"bond": "C1-C2", "length_angstrom": 1.498}
{"bond": "C2=O3", "length_angstrom": 1.209}
{"bond": "C2-O4", "length_angstrom": 1.335}
{"bond": "O4-C5", "length_angstrom": 1.448}
{"bond": "C5-Si6", "length_angstrom": 1.897}
{"bond": "Si6-C7", "length_angstrom": 1.884}
{"bond": "C7-F8", "length_angstrom": 1.407}

{"angle": "C1-C2-O3", "value_degrees": 125.2}
{"angle": "C1-C2-O4", "value_degrees": 112.0}
{"angle": "O3-C2-O4", "value_degrees": 122.7}
{"angle": "C2-O4-C5", "value_degrees": 114.8}
{"angle": "O4-C5-Si6", "value_degrees": 115.0}
{"angle": "C5-Si6-C7", "value_degrees": 111.9}
{"angle": "Si6-C7-F8", "value_degrees": 107.5}

**CN(Cc1ccc(N)cc1)C(=O)CC(C)(C)C**

{"bond": "C1-N2", "length_angstrom": 1.447}
{"bond": "N2-C3", "length_angstrom": 1.462}
{"bond": "C3-C4", "length_angstrom": 1.506}
{"bond": "C4:C5", "length_angstrom": 1.391}
{"bond": "C5:C6", "length_angstrom": 1.391}
{"bond": "C6:C7", "length_angstrom": 1.394}
{"bond": "C7-N8", "length_angstrom": 1.398}
{"bond": "C7:C9", "length_angstrom": 1.398}
{"bond": "C9:C10", "length_angstrom": 1.386}
{"bond": "N2-C11", "length_angstrom": 1.365}
{"bond": "C11=O12", "length_angstrom": 1.227}
{"bond": "C11-C13", "length_angstrom": 1.514}
{"bond": "C13-C14", "length_angstrom": 1.545}
{"bond": "C14-C15", "length_angstrom": 1.527}
{"bond": "C14-C16", "length_angstrom": 1.527}
{"bond": "C14-C17", "length_angstrom": 1.528}
{"bond": "C10:C4", "length_angstrom": 1.397}

{"angle": "C1-N2-C3", "value_degrees": 114.5}
{"angle": "C1-N2-C11", "value_degrees": 126.4}
{"angle": "C3-N2-C11", "value_degrees": 117.7}
{"angle": "N2-C3-C4", "value_degrees": 112.1}
{"angle": "C3-C4-C5", "value_degrees": 121.6}
{"angle": "C3-C4-C10", "value_degrees": 120.3}
{"angle": "C5-C4-C10", "value_degrees": 118.2}
{"angle": "C4-C5-C6", "value_degrees": 121.3}
{"angle": "C5-C6-C7", "value_degrees": 120.3}
{"angle": "C6-C7-N8", "value_degrees": 120.8}
{"angle": "C6-C7-C9", "value_degrees": 118.7}
{"angle": "N8-C7-C9", "value_degrees": 120.5}
{"angle": "C7-C9-C10", "value_degrees": 120.6}
{"angle": "C9-C10-C4", "value_degrees": 120.9}